**Reaction enthalpies from bond strengths (calculated, isolated molecules, 298.15 K, bond dissociation enthalpies in kJ/mol, machine-learned potential, ±2 kJ/mol)**

OC1CCCC(C2CC2)O1 + OO -> OC1CCCC(O)O1 + OC1CC1
Broken: C-C in OC1CCCC(C2CC2)O1 409, O-O in OO 210
Formed: C-O in OC1CCCC(O)O1 416, C-O in OC1CC1 430
ΔH = 619 - 846 = -227 kJ/mol

CC(=O)OC(=O)C=O + Cl -> O=CC(=O)Cl + CC(=O)O
Broken: C-O in CC(=O)OC(=O)C=O 362, Cl-H in Cl 431
Formed: C-Cl in O=CC(=O)Cl 332, O-H in CC(=O)O 457
ΔH = 793 - 789 = 4 kJ/mol